**Effects of one substituent (computed, isolated molecules, 298.15 K, machine-learned potential, ±0.5 kcal/mol)**

**Addition of hydrogen cyanide to the carbonyl group with C#N**

substituent: molecule | product | reaction enthalpy (kcal/mol)
- amino: CC(C)(C)CC(=O)CN | CC(C)(C)CC(O)(C#N)CN | -12.1
- dimethylamino: CN(C)CC(=O)CC(C)(C)C | CN(C)CC(O)(C#N)CC(C)(C)C | -11.5
- mercapto: CC(C)(C)CC(=O)CS | CC(C)(C)CC(O)(C#N)CS | -11.1
- vinyl: C=CCC(=O)CC(C)(C)C | C=CCC(O)(C#N)CC(C)(C)C | -10.5
- cyclopropyl: CC(C)(C)CC(=O)CC1CC1 | CC(C)(C)CC(O)(C#N)CC1CC1 | -10.2
- phenyl: CC(C)(C)CC(=O)Cc1ccccc1 | CC(C)(C)CC(O)(C#N)Cc1ccccc1 | -9.9
- hydroxy: CC(C)(C)CC(=O)CO | CC(C)(C)CC(O)(C#N)CO | -9.0
- isopropyl: CC(C)CC(=O)CC(C)(C)C | CC(C)CC(O)(C#N)CC(C)(C)C | -5.7

**Bond dissociation enthalpy**

substituent: molecule | product | bond dissociation enthalpy (kcal/mol)
- tert-butyl: COc1ccncc1C(C)(C)C | COc1[c]cncc1C(C)(C)C + [H] | 112.2
- carbamoyl: COc1ccncc1C(N)=O | COc1[c]cncc1C(N)=O + [H] | 112.6
- methoxy: COc1ccncc1OC | COc1[c]cncc1OC + [H] | 112.7
- phenyl: COc1ccncc1-c1ccccc1 | COc1[c]cncc1-c1ccccc1 + [H] | 112.7
- ethyl: CCc1cnccc1OC | CCc1cnc[c]c1OC + [H] | 112.8
- vinyl: C=Cc1cnccc1OC | C=Cc1cnc[c]c1OC + [H] | 112.9
- formyl: COc1ccncc1C=O | COc1[c]cncc1C=O + [H] | 113.2
- ethynyl: C#Cc1cnccc1OC | C#Cc1cnc[c]c1OC + [H] | 113.2

**Deprotonation enthalpy**

substituent: molecule | product | deprotonation enthalpy (kcal/mol)
- nitro: CC(=O)NC1CCN([N+](=O)[O-])C(=O)C1 | CC(=O)NC1[CH-]C(=O)N([N+](=O)[O-])CC1 | 344.9
- fluoro: CC(=O)NC1CCN(F)C(=O)C1 | CC(=O)NC1[CH-]C(=O)N(F)CC1 | 353.8
- acetoxy: CC(=O)NC1CCN(OC(C)=O)C(=O)C1 | CC(=O)NC1[CH-]C(=O)N(OC(C)=O)CC1 | 358.8
- methylthio: CSN1CCC(NC(C)=O)CC1=O | CSN1CCC(NC(C)=O)[CH-]C1=O | 358.9
- amino: CC(=O)NC1CCN(N)C(=O)C1 | CC(=O)NC1[CH-]C(=O)N(N)CC1 | 360.2
- benzyl: CC(=O)NC1CCN(Cc2ccccc2)C(=O)C1 | CC(=O)NC1[CH-]C(=O)N(Cc2ccccc2)CC1 | 360.7
- dimethylamino: CC(=O)NC1CCN(N(C)C)C(=O)C1 | CC(=O)NC1[CH-]C(=O)N(N(C)C)CC1 | 362.4
- cyclopropyl: CC(=O)NC1CCN(C2CC2)C(=O)C1 | CC(=O)NC1[CH-]C(=O)N(C2CC2)CC1 | 364.1